## Bond dissociation enthalpies of NC(=O)c1coc([N+](=O)[O-])n1, computed (gas phase, 298.15 K, ±0.5 kcal/mol)

bond,radicals formed,bond dissociation enthalpy (kcal/mol)
C-H,NC(=O)c1[c]oc([N+](=O)[O-])n1 + [H],123.9
N-H,[NH]C(=O)c1coc([N+](=O)[O-])n1 + [H],116.9
C-C,N[C]=O + O=[N+]([O-])c1n[c]co1,110.2
C-N,[NH2] + O=[C]c1coc([N+](=O)[O-])n1,105.1
C-N,NC(=O)c1co[c]n1 + O=[N+][O-],67.8